**Bond lengths and angles (computed, gas phase, atoms numbered as in the SMILES, hydrogens last)**

O/N=C\[C@@H](C[C@@H]1CCO1)c1ncns1:

bond     length (Å)
O1-N2    1.403
N2=C3    1.275
C3-C4    1.506
C4-C5    1.528
C5-C6    1.507
C6-C7    1.534
C7-C8    1.533
C8-O9    1.445
C4-C10   1.505
C10:N11  1.312
N11:C12  1.364
C12:N13  1.312
N13:S14  1.648
O9-C6    1.451
S14:C10  1.712

angle       value (degrees)
O1-N2-C3    111.0
N2-C3-C4    126.2
C3-C4-C5    110.6
C3-C4-C10   108.6
C5-C4-C10   111.7
C4-C5-C6    111.6
C5-C6-C7    118.1
C5-C6-O9    111.6
C7-C6-O9    91.3
C6-C7-C8    84.8
C7-C8-O9    91.6
C8-O9-C6    91.1
C4-C10-N11  123.9
C4-C10-S14  124.7

O/N=C\[C@@H](C[C@H]1CCO1)c1ncns1:

bond     length (Å)
O1-N2    1.403
N2=C3    1.277
C3-C4    1.506
C4-C5    1.536
C5-C6    1.508
C6-C7    1.533
C7-C8    1.532
C8-O9    1.446
C4-C10   1.504
C10:N11  1.312
N11:C12  1.363
C12:N13  1.313
N13:S14  1.647
O9-C6    1.454
S14:C10  1.710

angle       value (degrees)
O1-N2-C3    111.5
N2-C3-C4    125.4
C3-C4-C5    112.4
C3-C4-C10   111.3
C5-C4-C10   110.6
C4-C5-C6    115.0
C5-C6-C7    117.8
C5-C6-O9    113.6
C7-C6-O9    90.9
C6-C7-C8    84.7
C7-C8-O9    91.3
C8-O9-C6    90.8
C4-C10-N11  123.3
C4-C10-S14  125.1

COCCO/C=C/c1ccc(C(F)(F)F)cc1:

bond     length (Å)
C1-O2    1.409
O2-C3    1.405
C3-C4    1.502
C4-O5    1.418
O5-C6    1.346
C6=C7    1.341
C7-C8    1.466
C8:C9    1.400
C9:C10   1.386
C10:C11  1.391
C11-C12  1.497
C12-F13  1.337
C12-F14  1.339
C12-F15  1.343
C11:C16  1.390
C16:C17  1.387
C17:C8   1.400

angle        value (degrees)
C1-O2-C3     111.6
O2-C3-C4     108.9
C3-C4-O5     108.2
C4-O5-C6     116.4
O5-C6-C7     127.5
C6-C7-C8     123.1
C7-C8-C9     119.1
C7-C8-C17    122.9
C9-C8-C17    118.1
C8-C9-C10    121.2
C9-C10-C11   119.8
C10-C11-C12  119.4
C10-C11-C16  120.0
C12-C11-C16  120.6